# Proton affinities, calculated (gas phase, 298.15 K, ±2 kJ/mol)

## CC(C)CNC(=O)OCN(C)C

ion formed: atom, proton affinity (kJ/mol)
CC(C)CNC(=O)OC[NH+](C)C: N, 973

## CC(C)CNC(=O)OCO

CC(C)CNC(=[OH+])OCO: O, 874
CC(C)CNC(=O)[OH+]CO: O, 763

## CC(C)CNC(=O)OCS(C)(=O)=O

CC(C)CNC(=[OH+])OCS(C)(=O)=O: O, 883

## CC(C)CNC(=O)OC[N+](=O)[O-]

CC(C)CNC(=[OH+])OC[N+](=O)[O-]: O, 838

## CC(C)COC(=O)NCBr

CC(C)COC(=[OH+])NCBr: O, 852
CC(C)C[OH+]C(=O)NCBr: O, 747

## CC(C)COC(=O)NCC(=O)O

CC(C)COC(=[OH+])NCC(=O)O: O, 869

## CC(C)COC(=O)NCC(F)(F)F

CC(C)COC(=[OH+])NCC(F)(F)F: O, 842
CC(C)C[OH+]C(=O)NCC(F)(F)F: O, 747

## CC(C)COC(=O)NCC1CC1

CC(C)COC(=[OH+])NCC1CC1: O, 894
CC(C)C[OH+]C(=O)NCC1CC1: O, 788

## CC(C)COC(=O)NCCO

CC(C)COC(=[OH+])NCCO: O, 895
CC(C)C[OH+]C(=O)NCCO: O, 837

## CC(C)COC(=O)NCCc1ccccc1

CC(C)COC(=[OH+])NCCc1ccccc1: O, 912
CC(C)C[OH+]C(=O)NCCc1ccccc1: O, 824

## CC(C)COC(=O)NCF

CC(C)COC(=[OH+])NCF: O, 845
CC(C)C[OH+]C(=O)NCF: O, 758

## CC(C)COC(=O)NCS

CC(C)COC(=[OH+])NCS: O, 874
CC(C)COC(=O)NC[SH2+]: S, 791
CC(C)C[OH+]C(=O)NCS: O, 757